Bond dissociation enthalpy by substituent, calculated (gas phase, 298.15 K, ±2 kJ/mol)

substituent,molecule,product,bond dissociation enthalpy (kJ/mol)
H,O=CCC(=O)CCO,[CH2]C=O + O=[C]CCO,319
difluoromethyl,O=C(CCO)CC(=O)C(F)F,O=[C]CCO + [CH2]C(=O)C(F)F,319
nitro,O=C(CCO)CC(=O)[N+](=O)[O-],O=[C]CCO + [CH2]C(=O)[N+](=O)[O-],323
methoxycarbonyl,COC(=O)C(=O)CC(=O)CCO,[CH2]C(=O)C(=O)OC + O=[C]CCO,325
carbamoyl,NC(=O)C(=O)CC(=O)CCO,[CH2]C(=O)C(N)=O + O=[C]CCO,328
4-(trifluoromethyl)phenyl,O=C(CCO)CC(=O)c1ccc(C(F)(F)F)cc1,O=[C]CCO + [CH2]C(=O)c1ccc(C(F)(F)F)cc1,328
hydroxy,O=C(O)CC(=O)CCO,[CH2]C(=O)O + O=[C]CCO,331
methoxy,COC(=O)CC(=O)CCO,[CH2]C(=O)OC + O=[C]CCO,333